# Computed electron affinities of radicals (isolated molecules, 298.15 K, ±0.5 kcal/mol)

| radical | anion | electron affinity (kcal/mol) |
| --- | --- | --- |
| CN(C)c1ccc([NH])o1 | CN(C)c1ccc([NH-])o1 | 20.9 |
| COc1ccc(C[O])o1 | COc1ccc(C[O-])o1 | 48.7 |
| COc1ccc([O])o1 | COc1ccc([O-])o1 | 33.4 |
| Cc1ccc(C([O])=O)o1 | Cc1ccc(C(=O)[O-])o1 | 83.0 |
| Cc1ccc(C[O])o1 | Cc1ccc(C[O-])o1 | 48.2 |